## Calculated acidities (isolated molecules, 298.15 K, from a machine-learned potential, ±0.02 eV)

### OCCc1nnc(Cl)o1

| ion formed | atom | deprotonation enthalpy (eV) |
| --- | --- | --- |
| [O-]CCc1nnc(Cl)o1 | O | 15.818 |

### C#CC1COC(O)C1

| ion formed | atom | deprotonation enthalpy (eV) |
| --- | --- | --- |
| C#CC1COC([O-])C1 | O | 15.676 |
| [C-]#CC1COC(O)C1 | C | 15.991 |